# Geometry and vibrations, calculated (isolated molecules, Å, at the energy minimum)

## O=C(/C=C\Cl)OCC1CCC1, C8H11ClO2

Frequencies (harmonic, cm-1): 28, 49, 60, 79, 125, 176, 203, 261, 317, 327, 358, 550, 569, 637, 689, 701, 763, 778, 810, 832, 897, 909, 938, 940, 970, 976, 978, 1028, 1123, 1126, 1161, 1208, 1219, 1252, 1259, 1265, 1272, 1280, 1316, 1319, 1380, 1393, 1423, 1484, 1491, 1506, 1520, 1648, 1769, 3050, 3063, 3066, 3068, 3072, 3104, 3118, 3128, 3138, 3198, 3218
Zero-point energy: 470 kJ/mol
Entropy at 298.15 K (vibrations below 60 cm^-1 counted as 60): 447.4 J/(mol K)
Rotational constants (GHz): 1.238, 0.720, 0.491

22
O=C(/C=C\Cl)OCC1CCC1
H -3.4382 -2.5815 -1.2105
C 0.2354 1.4466 1.4306
H 0.5483 1.6254 2.4569
C -2.5245 -2.0836 -0.9240
O 0.8922 -3.1164 -0.3586
H 1.3597 2.3178 -1.3335
H 2.2843 1.2624 0.7176
H 0.7118 3.4843 0.7851
C 1.3807 -0.5747 0.1905
H -0.0880 1.2934 -1.2029
C 0.6795 1.8248 -0.6424
C 1.2907 0.9056 0.4393
Cl -2.7503 -0.4020 -0.6824
H 1.7044 -1.1169 1.0792
H -1.4542 -3.8422 -0.9948
H 2.0709 -0.8107 -0.6197
C -1.3932 -2.7813 -0.7983
C -0.0318 -2.3409 -0.4251
H -0.9501 3.0462 0.3502
C 0.0571 2.6636 0.4959
H -0.6513 0.8148 1.4231
O 0.0666 -1.0347 -0.1760

## CN(CN)C(=O)Cc1ccccc1, C10H14N2O

Frequencies (harmonic, cm-1): 39, 56, 68, 97, 107, 133, 183, 216, 280, 321, 345, 411, 427, 463, 470, 478, 535, 613, 633, 707, 714, 738, 789, 850, 856, 868, 902, 932, 957, 994, 1006, 1011, 1019, 1051, 1098, 1115, 1122, 1146, 1172, 1178, 1202, 1223, 1260, 1288, 1306, 1337, 1366, 1395, 1402, 1439, 1467, 1486, 1488, 1498, 1506, 1531, 1533, 1631, 1652, 1666, 1712, 3030, 3069, 3074, 3104, 3121, 3157, 3160, 3169, 3176, 3188, 3197, 3209, 3505, 3597
Zero-point energy: 606 kJ/mol
Entropy at 298.15 K (vibrations below 60 cm^-1 counted as 60): 469.4 J/(mol K)
Rotational constants (GHz): 1.372, 0.573, 0.507

27
CN(CN)C(=O)Cc1ccccc1
C 0.1040 1.1622 1.4075
H 0.2473 -3.4938 1.2620
H 2.1374 1.9637 -2.5743
H -0.4205 -0.6826 -1.3564
H 2.6942 0.4431 -1.8425
C -0.3640 -2.6042 1.2056
H -2.5318 0.5797 1.0024
H -0.6176 1.9484 1.1899
H -2.1926 -3.6861 0.8803
H 0.3165 -0.2340 -2.7488
H 0.4642 1.3076 2.4242
C -2.5136 -1.5645 0.9248
N 1.1640 1.4773 -0.8082
C 1.3397 1.2709 0.5286
H -0.1209 2.0586 -2.3096
H 1.2922 -1.2674 1.5086
C -0.5499 -0.1935 1.2747
H -3.5788 -1.6391 0.7575
C -1.7354 -2.7135 0.9925
C -1.9216 -0.3127 1.0645
C -0.1092 1.3265 -1.5029
O 2.4545 1.1589 1.0183
C 2.3578 1.4610 -1.6343
C 0.2252 -1.3534 1.3469
H 3.1595 1.9788 -1.1184
H -0.9120 1.5782 -0.8184
N -0.3887 0.0299 -2.0746

## COc1cc(C(F)F)nc(OC)n1, C7H8F2N2O2

Frequencies (harmonic, cm-1): 33, 83, 108, 138, 154, 177, 185, 189, 235, 264, 279, 323, 400, 455, 517, 577, 600, 613, 707, 728, 792, 813, 872, 969, 983, 1004, 1072, 1116, 1127, 1155, 1184, 1188, 1206, 1220, 1242, 1289, 1377, 1388, 1412, 1440, 1476, 1496, 1497, 1506, 1507, 1512, 1529, 1629, 1656, 3062, 3066, 3116, 3143, 3149, 3176, 3181, 3253
Zero-point energy: 410 kJ/mol
Entropy at 298.15 K (vibrations below 60 cm^-1 counted as 60): 457.3 J/(mol K)
Rotational constants (GHz): 0.922, 0.630, 0.391

21
COc1cc(C(F)F)nc(OC)n1
H -0.1514 -3.6323 -0.2930
C -0.9746 0.0793 0.3354
C 0.8195 1.1257 -0.5254
H -2.9802 1.7572 -0.1303
C 1.4063 2.4420 -0.9560
C 1.5239 -0.0442 -0.5874
H 1.4356 -4.3209 0.1559
H 0.7152 3.0115 -1.5741
C -2.8824 1.3323 0.8655
H -3.8577 1.1196 1.2878
H 0.4887 -3.3706 1.3365
C 0.7546 -3.4887 0.2895
H -2.3332 2.0275 1.4953
C 0.8290 -1.1797 -0.1289
H 2.5320 -0.1077 -0.9599
O 1.4737 -2.3426 -0.1767
N -0.4455 1.2167 -0.0727
F 2.5582 2.2543 -1.6426
N -0.4021 -1.1336 0.3308
O -2.2172 0.0700 0.8115
F 1.7074 3.1842 0.1386